A relaxed molecule, calculated positions (Å). Atoms in the order of the SMILES, hydrogens last

atom x y z
C1 -2.845 -2.166 0.226
C2 -1.692 -2.196 -0.741
C3 -0.469 -3.008 -0.451
C4 -0.382 -1.497 -0.437
C5 -0.180 -0.796 0.844
C6 0.415 0.391 1.018
C7 0.986 1.279 -0.027
C8 0.493 2.749 -0.092
C9 1.937 3.177 -0.430
C10 2.416 1.844 0.183
H11 -3.378 -1.216 0.174
H12 -2.510 -2.304 1.252
H13 -3.552 -2.964 0.000
H14 -1.981 -2.149 -1.783
H15 -0.424 -3.500 0.511
H16 0.016 -3.537 -1.256
H17 0.104 -1.055 -1.294
H18 -0.545 -1.307 1.728
H19 0.492 0.769 2.034
H20 0.916 0.832 -1.019
H21 -0.302 2.984 -0.796
H22 0.204 3.093 0.902
H23 2.101 3.198 -1.506
H24 2.309 4.101 0.004
H25 3.242 1.319 -0.292
H26 2.627 1.954 1.247

SMILES: C[C@@H]1C[C@@H]1/C=C\C1CCC1